**Calculated molecules in contact (gas phase, best geometry found, against the relaxed molecules far apart, machine-learned potential, ±0.4 kJ/mol)**

pair: interaction energy (kJ/mol)
CC/C(C)=N/O with CC(C)=O (acetone): -32.2
c1cc[nH]c1 (pyrrole) with O=c1cc[nH]c(=O)[nH]1 (uracil): -42.4
CCNC(N)=O with CC(N)=O (acetamide): -60.6
c1cc[nH]c1 (pyrrole) with Cc1ccccc1 (toluene): -22.2
CC(=O)[S@@](C)=O with CN(C)C (trimethylamine): -33.9
CC1=C[C@@H]1C=O with CCl (chloromethane): -19.2
[OH3+] (hydronium) with Cc1ccccc1 (toluene): -120.2
O=C1NC[C@@H]1[SiH3] with CF (fluoromethane): -24.9
O=[N+]([O-])CBr with CC(C)=O (acetone): -32.3
N/C=C/CCl with Br (hydrogen bromide): -23.9
C[C@@H]1CN1 with C#N (hydrogen cyanide): -30.1
C1=NOCC1 with C#C (acetylene): -14.9